## Tautomeric equilibria (calculated, gas phase, 298.15 K, machine-learned potential, ±0.016 eV)

{"tautomer_a": "C=C(O)ONCCCl", "tautomer_b": "CC(=O)ONCCCl", "delta_h_a_to_b_ev": -1.033, "delta_g_a_to_b_ev": -1.074, "b_at_equilibrium": ">99"}
{"tautomer_a": "C=C(O)ONCCO", "tautomer_b": "CC(=O)ONCCO", "delta_h_a_to_b_ev": -1.165, "delta_g_a_to_b_ev": -1.137, "b_at_equilibrium": ">99"}